Bonds broken and formed, calculated (isolated molecules, 298.15 K, bond dissociation enthalpies in kcal/mol, ±0.5 kcal/mol):

[N-]=[N+]=CC=CCS + hydrogen sulfide (S) -> SCS + C=CC=[N+]=[N-]
Broken: C-C in [N-]=[N+]=CC=CCS 96.2, S-H in hydrogen sulfide (S) 90.9
Formed: C-S in SCS 67.4, C-H in C=CC=[N+]=[N-] 112.4
ΔH = 187.1 - 179.8 = 7.3 kcal/mol

C=CC1(S)CC1 + water (O) -> vinyl alcohol (C=CO) + mercaptocyclopropane (SC1CC1)
Broken: C-C in C=CC1(S)CC1 102.9, O-H in water (O) 118.6
Formed: C-O in vinyl alcohol (C=CO) 109.7, C-H in mercaptocyclopropane (SC1CC1) 101.1
ΔH = 221.5 - 210.8 = 10.7 kcal/mol

COCC(=O)OC(C)=O + hydrogen fluoride (F) -> fluoromethane (CF) + COCC(=O)OC=O
Broken: C-C in COCC(=O)OC(C)=O 92.0, F-H in hydrogen fluoride (F) 136.3
Formed: C-F in fluoromethane (CF) 110.3, C-H in COCC(=O)OC=O 97.9
ΔH = 228.3 - 208.2 = 20.1 kcal/mol

FC(F)n1cccn1 + chloromethane (CCl) -> methane (C) + FC(F)n1ccc(Cl)n1
Broken: H-C in FC(F)n1cccn1 117.9, C-Cl in chloromethane (CCl) 83.6
Formed: H-C in methane (C) 104.7, C-Cl in FC(F)n1ccc(Cl)n1 99.6
ΔH = 201.5 - 204.3 = -2.8 kcal/mol